Electron affinities of radicals, calculated (isolated molecules, 298.15 K, ±2 kJ/mol):

radical: anion; electron affinity (kJ/mol)
- CSC[N]C(=O)NCC(N)=O: CSC[N-]C(=O)NCC(N)=O; 303.2
- CSCNC(=O)[N]CC(N)=O: CSCNC(=O)[N-]CC(N)=O; 309.8
- CSCNC(=O)N[CH]C(N)=O: CSCNC(=O)N[CH-]C(N)=O; 170.1
- CSCNC(=O)NCC([NH])=O: CSCNC(=O)NCC([NH-])=O; 338.8